A relaxed molecule, computed positions (Å). Atoms in no particular order

atom x y z
H1 -1.376 0.955 1.443
H2 -1.107 -1.111 -0.808
F3 -2.888 0.570 -1.464
F4 -1.070 0.766 -2.598
C5 0.613 0.080 -0.432
C6 1.429 -0.874 -1.034
H7 3.430 -1.472 -1.519
C8 -1.362 -1.208 1.877
H9 0.979 -1.742 -1.499
F10 -1.474 2.116 -0.968
C11 2.812 -0.721 -1.048
C12 2.585 1.354 0.143
C13 1.205 1.196 0.160
C14 -1.581 0.841 -1.364
H15 -1.170 -1.035 2.923
H16 4.466 0.518 -0.471
H17 -0.891 -2.091 1.468
H18 0.588 1.952 0.627
C19 -2.701 -0.806 1.322
C20 -1.475 -0.014 0.975
H21 -3.131 -1.421 0.545
H22 -3.418 -0.358 1.992
H23 3.030 2.226 0.602
C24 3.393 0.395 -0.460
C25 -0.887 -0.117 -0.412

SMILES: FC(F)(F)[C@@H](c1ccccc1)C1CC1